Heats of reaction (computed, gas phase, 298.15 K, ±3 kJ/mol):

reaction: type; ΔH (kJ/mol)
- NCc1nc2c([N+](=O)[O-])cc(Cl)cc2[nH]1 + O → NCc1nc2ccc(Cl)cc2[nH]1 + O[N+](=O)[O-]: reverse of the nitration of the aromatic ring with nitric acid; 105.2
- CN + Cc1nc2ccc(Cl)cc2[nH]1 → NCc1nc2ccc(Cl)cc2[nH]1 + C: reverse of the exchange of groups with methane; -23.5
- NCc1nc2cc(Cl)c(Cl)cc2[nH]1 + Cl → NCc1nc2ccc(Cl)cc2[nH]1 + ClCl: reverse of the chlorination of the aromatic ring; 111.7
- NC(Cl)c1nc2ccc(Cl)cc2[nH]1 + Cl → NCc1nc2ccc(Cl)cc2[nH]1 + ClCl: reverse of the chlorination of a saturated carbon; 131.1